**Conformers of CCNCC(N)=O, computed (isolated molecules, atoms numbered as in the SMILES, hydrogens last, ±0.4 kJ/mol)**

| conformer | shape | relative energy (kJ/mol) |
| --- | --- | --- |
| 1 | C1-C2-N3-C4 -178°; C2-N3-C4-C5 -83°; N3-C4-C5-N6 -20°; C4-C5-N6-H16 0° | 0.00 |
| 2 | C1-C2-N3-C4 -176°; C2-N3-C4-C5 -169°; N3-C4-C5-N6 19°; C4-C5-N6-H16 3° | 2.56 |
| 3 | C1-C2-N3-C4 69°; C2-N3-C4-C5 -97°; N3-C4-C5-N6 -24°; C4-C5-N6-H16 12° | 3.72 |
| 4 | C1-C2-N3-C4 -61°; C2-N3-C4-C5 -162°; N3-C4-C5-N6 16°; C4-C5-N6-H16 174° | 5.49 |
| 5 | C1-C2-N3-C4 78°; C2-N3-C4-C5 -169°; N3-C4-C5-N6 17°; C4-C5-N6-H16 6° | 5.95 |